Calculated conformers (gas phase, atoms numbered as in the SMILES, hydrogens last, ±0.004 eV):

C[C@H]1C[C@@H](C(=O)NC2CCCC2)C1

conformer: shape, ΔE (eV)
- 1: C3-C4-C5-O6 49°; C4-C5-N7-C8 -179°; C5-N7-C8-C9 76°, 0.000
- 2: C3-C4-C5-O6 59°; C4-C5-N7-C8 178°; C5-N7-C8-C9 -74°, 0.002
- 3: C3-C4-C5-O6 56°; C4-C5-N7-C8 177°; C5-N7-C8-C9 161°, 0.005
- 4: C3-C4-C5-O6 135°; C4-C5-N7-C8 -179°; C5-N7-C8-C9 174°, 0.041
- 5: C3-C4-C5-O6 120°; C4-C5-N7-C8 -178°; C5-N7-C8-C9 -155°, 0.049

C[C@H]1C[C@H](C(=O)NC2CCCC2)C1

- 1: C3-C4-C5-O6 -52°; C4-C5-N7-C8 180°; C5-N7-C8-C9 -80°, 0.000
- 2: C3-C4-C5-O6 -22°; C4-C5-N7-C8 176°; C5-N7-C8-C9 -74°, 0.002
- 3: C3-C4-C5-O6 -72°; C4-C5-N7-C8 -176°; C5-N7-C8-C9 -173°, 0.002
- 4: C3-C4-C5-O6 -22°; C4-C5-N7-C8 179°; C5-N7-C8-C9 89°, 0.013
- 5: C3-C4-C5-O6 -31°; C4-C5-N7-C8 177°; C5-N7-C8-C9 57°, 0.022

N[C@@H](OC/C=N/O)OC(=O)N(N)c1nnno1

- 1: H18-N1-C2-O3 -53°; N1-C2-O3-C4 -175°; C2-O3-C4-C5 69°; O3-C4-C5-N6 -114°; C5-N6-O7-H24 179°, 0.000
- 2: H18-N1-C2-O3 -61°; N1-C2-O3-C4 -83°; C2-O3-C4-C5 -74°; O3-C4-C5-N6 121°; C5-N6-O7-H24 180°, 0.081
- 3: H18-N1-C2-O3 162°; N1-C2-O3-C4 -166°; C2-O3-C4-C5 -67°; O3-C4-C5-N6 122°; C5-N6-O7-H24 -176°, 0.086
- 4: H18-N1-C2-O3 176°; N1-C2-O3-C4 -81°; C2-O3-C4-C5 173°; O3-C4-C5-N6 124°; C5-N6-O7-H24 179°, 0.139
- 5: H18-N1-C2-O3 50°; N1-C2-O3-C4 66°; C2-O3-C4-C5 99°; O3-C4-C5-N6 -1°; C5-N6-O7-H24 -173°, 0.150

N[C@@H](OC/C=N\O)OC(=O)N(N)c1nnno1

- 1: H18-N1-C2-O3 -58°; N1-C2-O3-C4 -165°; C2-O3-C4-C5 -78°; O3-C4-C5-N6 112°; C5-N6-O7-H24 175°, 0.000
- 2: H18-N1-C2-O3 77°; N1-C2-O3-C4 172°; C2-O3-C4-C5 -100°; O3-C4-C5-N6 127°; C5-N6-O7-H24 -170°, 0.001
- 3: H18-N1-C2-O3 -60°; N1-C2-O3-C4 -80°; C2-O3-C4-C5 -77°; O3-C4-C5-N6 177°; C5-N6-O7-H24 -180°, 0.013
- 4: H18-N1-C2-O3 -180°; N1-C2-O3-C4 -162°; C2-O3-C4-C5 -83°; O3-C4-C5-N6 105°; C5-N6-O7-H24 174°; hydrogen bond N12-H···N6 2.28 Å, 0.026

CC[C@@H](N)C(=O)NCO

- 1: C1-C2-C3-N4 -180°; C2-C3-N4-H16 -45°; C2-C3-C5-O6 89°; C3-C5-N7-C8 -177°; C5-N7-C8-O9 63°; hydrogen bond O9-H···O6 2.29 Å, 0.000
- 2: C1-C2-C3-N4 63°; C2-C3-N4-H16 39°; C2-C3-C5-O6 35°; C3-C5-N7-C8 179°; C5-N7-C8-O9 -63°; hydrogen bond O9-H···O6 2.27 Å, 0.001
- 3: C1-C2-C3-N4 178°; C2-C3-N4-H16 -47°; C2-C3-C5-O6 83°; C3-C5-N7-C8 172°; C5-N7-C8-O9 -62°; hydrogen bond O9-H···O6 2.28 Å, 0.009
- 4: C1-C2-C3-N4 158°; C2-C3-N4-H16 44°; C2-C3-C5-O6 40°; C3-C5-N7-C8 -174°; C5-N7-C8-O9 63°; hydrogen bond O9-H···O6 2.27 Å, 0.058
- 5: C1-C2-C3-N4 65°; C2-C3-N4-H16 77°; C2-C3-C5-O6 -91°; C3-C5-N7-C8 -171°; C5-N7-C8-O9 63°, 0.077

CS(=O)(=O)CC(=N)OCB(O)O

- 1: C1-S2-C5-C6 -65°; S2-C5-C6-N7 91°; C5-C6-O8-C9 170°; C6-O8-C9-B10 -70°; O8-C9-B10-O11 165°; hydrogen bond O12-H···O4 1.94 Å, 0.000
- 2: C1-S2-C5-C6 -58°; S2-C5-C6-N7 -58°; C5-C6-O8-C9 -178°; C6-O8-C9-B10 52°; O8-C9-B10-O11 43°, 0.061
- 3: C1-S2-C5-C6 -78°; S2-C5-C6-N7 -106°; C5-C6-O8-C9 -169°; C6-O8-C9-B10 -79°; O8-C9-B10-O11 -122°; hydrogen bond O12-H···N7 1.91 Å, 0.224